# Bonds broken and formed, calculated (gas phase, 298.15 K, bond dissociation enthalpies in kJ/mol, machine-learned potential, ±1.8 kJ/mol)

CC#CCO[SiH3] + hydrogen bromide (Br) -> bromomethane (CBr) + C#CCO[SiH3]; broken C-C in CC#CCO[SiH3] 528.5, Br-H in hydrogen bromide (Br) 364.7; formed C-Br in bromomethane (CBr) 293.5, C-H in C#CCO[SiH3] 558.2; ΔH 893.2 - 851.7 = 41.5 kJ/mol